Calculated conformers (isolated molecules, atoms numbered as in the SMILES, hydrogens last, ±0.4 kJ/mol)

C#CC/C=C/C(=O)CS(C)(=O)=O

conformer  shape                                                                      relative energy (kJ/mol)
1          C2-C3-C4-C5 -4°; C4-C5-C6-O7 168°; C5-C6-C8-S9 92°; C6-C8-S9-C10 60°       0.00
2          C2-C3-C4-C5 2°; C4-C5-C6-O7 -7°; C5-C6-C8-S9 90°; C6-C8-S9-C10 65°         2.11
3          C2-C3-C4-C5 125°; C4-C5-C6-O7 -170°; C5-C6-C8-S9 -92°; C6-C8-S9-C10 -63°   3.12
4          C2-C3-C4-C5 123°; C4-C5-C6-O7 -12°; C5-C6-C8-S9 85°; C6-C8-S9-C10 65°      5.77
5          C2-C3-C4-C5 -122°; C4-C5-C6-O7 -169°; C5-C6-C8-S9 -93°; C6-C8-S9-C10 -61°  6.40

COC(=O)[C@@H]1C[C@@H](Cl)OC1=O

conformer  shape                              relative energy (kJ/mol)
1          C1-O2-C3-O4 3°; O2-C3-C5-C6 -151°  0.00
2          C1-O2-C3-O4 -3°; O2-C3-C5-C6 55°   4.70
3          C1-O2-C3-O4 3°; O2-C3-C5-C6 -154°  7.43

NC(=O)C[C@@H](N)CO

conformer  shape                                                                                                                                                    relative energy (kJ/mol)
1          H9-N1-C2-O3 10°; N1-C2-C4-C5 88°; C2-C4-C5-N6 -59°; C4-C5-N6-H14 90°; C4-C5-C7-O8 -73°; hydrogen bond O8-H···O3 2.00 Å                                   0.00
2          H9-N1-C2-O3 -6°; N1-C2-C4-C5 178°; C2-C4-C5-N6 64°; C4-C5-N6-H14 -59°; C4-C5-C7-O8 -62°; hydrogen bond N6-H···O3 2.21 Å; hydrogen bond O8-H···N6 2.23 Å  1.10
3          H9-N1-C2-O3 10°; N1-C2-C4-C5 94°; C2-C4-C5-N6 -172°; C4-C5-N6-H14 -164°; C4-C5-C7-O8 -54°                                                                1.47
4          H9-N1-C2-O3 174°; N1-C2-C4-C5 -172°; C2-C4-C5-N6 62°; C4-C5-N6-H14 50°; C4-C5-C7-O8 180°; hydrogen bond O8-H···N6 2.18 Å                                 4.14
5          H9-N1-C2-O3 -4°; N1-C2-C4-C5 -45°; C2-C4-C5-N6 71°; C4-C5-N6-H14 -172°; C4-C5-C7-O8 -63°; hydrogen bond N1-H···N6 2.06 Å                                 5.78

CC(=O)O[C@@H](CCCO)[N+](=O)[O-]

conformer  shape                                                                                                                     relative energy (kJ/mol)
1          C1-C2-O4-C5 178°; C2-O4-C5-C6 174°; O4-C5-C6-C7 174°; C5-C6-C7-C8 69°; C6-C7-C8-O9 -59°; hydrogen bond O9-H···O11 2.18 Å  0.00
2          C1-C2-O4-C5 174°; C2-O4-C5-C6 170°; O4-C5-C6-C7 -65°; C5-C6-C7-C8 -180°; C6-C7-C8-O9 62°                                  3.49
3          C1-C2-O4-C5 177°; C2-O4-C5-C6 168°; O4-C5-C6-C7 -78°; C5-C6-C7-C8 56°; C6-C7-C8-O9 53°                                    4.32
4          C1-C2-O4-C5 176°; C2-O4-C5-C6 169°; O4-C5-C6-C7 -66°; C5-C6-C7-C8 180°; C6-C7-C8-O9 -180°                                 6.28
5          C1-C2-O4-C5 176°; C2-O4-C5-C6 170°; O4-C5-C6-C7 -65°; C5-C6-C7-C8 -180°; C6-C7-C8-O9 178°                                 7.64